Conformers (computed, gas phase, atoms numbered as in the SMILES, hydrogens last, ±0.4 kJ/mol):

**CC#C/C=C/OCN(C)C**

conformer,shape,energy above the lowest (kJ/mol)
1,C4-C5-O6-C7 0°; C5-O6-C7-N8 -180°; O6-C7-N8-C9 64°,0.00
2,C4-C5-O6-C7 169°; C5-O6-C7-N8 -90°; O6-C7-N8-C9 68°,4.21
3,C4-C5-O6-C7 168°; C5-O6-C7-N8 -93°; O6-C7-N8-C9 67°,4.26
4,C4-C5-O6-C7 176°; C5-O6-C7-N8 178°; O6-C7-N8-C9 64°,6.34
5,C4-C5-O6-C7 -2°; C5-O6-C7-N8 102°; O6-C7-N8-C9 60°,9.26

**CC#C/C=C\OCN(C)C**

conformer,shape,energy above the lowest (kJ/mol)
1,C4-C5-O6-C7 167°; C5-O6-C7-N8 -95°; O6-C7-N8-C9 66°,0.00
2,C4-C5-O6-C7 -178°; C5-O6-C7-N8 -179°; O6-C7-N8-C9 64°,1.62
3,C4-C5-O6-C7 0°; C5-O6-C7-N8 179°; O6-C7-N8-C9 65°,1.64
4,C4-C5-O6-C7 -175°; C5-O6-C7-N8 -175°; O6-C7-N8-C9 64°,1.65
5,C4-C5-O6-C7 171°; C5-O6-C7-N8 170°; O6-C7-N8-C9 64°,1.75

**CC#C/C=C/OCOc1ccccc1**

conformer,shape,energy above the lowest (kJ/mol)
1,C4-C5-O6-C7 -9°; C5-O6-C7-O8 70°; O6-C7-O8-C9 73°; C7-O8-C9-C10 -10°,0.00
2,C4-C5-O6-C7 -9°; C5-O6-C7-O8 69°; O6-C7-O8-C9 73°; C7-O8-C9-C10 170°,0.03
3,C4-C5-O6-C7 -174°; C5-O6-C7-O8 66°; O6-C7-O8-C9 74°; C7-O8-C9-C10 -13°,1.48
4,C4-C5-O6-C7 0°; C5-O6-C7-O8 179°; O6-C7-O8-C9 78°; C7-O8-C9-C10 169°,6.69
5,C4-C5-O6-C7 -9°; C5-O6-C7-O8 75°; O6-C7-O8-C9 -177°; C7-O8-C9-C10 176°,9.91

**CC#C/C=C\OCOc1ccccc1**

conformer,shape,energy above the lowest (kJ/mol)
1,C4-C5-O6-C7 -172°; C5-O6-C7-O8 65°; O6-C7-O8-C9 74°; C7-O8-C9-C10 165°,0.00
2,C4-C5-O6-C7 -178°; C5-O6-C7-O8 65°; O6-C7-O8-C9 75°; C7-O8-C9-C10 -16°,0.05
3,C4-C5-O6-C7 -167°; C5-O6-C7-O8 65°; O6-C7-O8-C9 71°; C7-O8-C9-C10 168°,0.11
4,C4-C5-O6-C7 4°; C5-O6-C7-O8 71°; O6-C7-O8-C9 73°; C7-O8-C9-C10 171°,6.99
5,C4-C5-O6-C7 5°; C5-O6-C7-O8 72°; O6-C7-O8-C9 73°; C7-O8-C9-C10 -10°,7.05